Distorted molecules: calculated positions (Å), relaxed positions (Å), forces (kcal/mol/Å, ±0.2) and work on the way back, half of force times distance (kcal/mol); atoms in the order of the SMILES, hydrogens last

## O=C(O)CC[C@@H](Br)c1ccc(C(F)(F)F)cc1

27
positions, relaxed positions, forces, work
O 2.336 0.612 2.953 2.385 0.501 2.855 16.5 1.3 -38.9 2.2
C 2.900 1.544 2.356 2.815 1.527 2.392 -99.6 -73.4 48.4 5.7
O 3.578 2.342 3.047 3.589 2.372 3.098 86.8 69.4 69.9 3.3
C 2.599 2.034 1.023 2.583 2.028 0.994 -22.1 -20.1 -47.9 0.9
C 1.677 1.110 0.163 1.669 1.126 0.183 18.1 69.7 43.2 0.9
C 0.320 0.996 0.688 0.239 1.044 0.696 -31.1 37.9 80.2 2.5
Br -0.614 2.797 0.677 -0.599 2.828 0.640 5.9 1.3 -2.2 0.1
C -0.579 0.131 -0.028 -0.604 0.075 -0.074 -33.6 -94.5 -2.1 3.1
C -0.763 0.190 -1.386 -0.811 0.221 -1.446 5.4 68.3 -47.3 2.3
C -1.579 -0.660 -2.126 -1.564 -0.707 -2.148 -2.1 -37.0 13.3 0.7
C -2.173 -1.762 -1.466 -2.122 -1.791 -1.476 44.8 32.1 9.9 0.6
C -2.862 -2.737 -2.292 -2.900 -2.822 -2.238 -33.1 -81.6 50.2 5.5
F -3.847 -3.349 -1.455 -3.872 -3.364 -1.495 28.0 14.5 -34.8 0.2
F -2.037 -3.842 -2.650 -2.116 -3.832 -2.644 -35.9 54.7 -0.8 1.7
F -3.511 -2.231 -3.308 -3.472 -2.310 -3.333 11.5 -10.7 -13.7 0.8
C -1.931 -1.979 -0.071 -1.926 -1.948 -0.111 7.6 53.7 -72.6 2.3
C -1.169 -1.048 0.581 -1.168 -1.014 0.585 18.5 32.2 27.6 0.6
H 3.698 2.025 3.990 3.694 1.981 3.974 -11.5 4.4 -39.4 0.2
H 3.516 2.099 0.503 3.559 2.110 0.515 27.1 5.2 -15.4 0.5
H 2.205 3.035 1.040 2.188 3.042 1.059 -4.1 8.6 9.1 0.2
H 2.086 0.188 0.230 2.060 0.106 0.195 30.2 -73.5 -2.1 2.7
H 1.733 1.463 -0.822 1.661 1.462 -0.853 -4.2 8.3 -33.8 0.7
H 0.321 0.852 1.845 0.231 0.786 1.749 1.8 -6.9 -53.0 2.7
H -0.372 1.123 -1.927 -0.404 1.079 -1.964 -8.4 -35.4 16.9 0.6
H -1.662 -0.611 -3.220 -1.730 -0.585 -3.208 -0.5 8.3 14.8 0.2
H -2.410 -2.745 0.410 -2.368 -2.786 0.407 -18.8 -41.6 26.5 0.4
H -1.037 -1.202 1.655 -1.016 -1.131 1.649 2.8 4.8 -6.0 0.2

Sum of the work: 42.0 kcal/mol. Energy above the relaxed shape: 41.9 kcal/mol

## NC(=O)c1c[nH]c2ccccc12

20
positions, relaxed positions, forces, work
N 0.638 2.629 -1.339 0.658 2.630 -1.360 32.4 -16.2 -7.2 0.4
C 1.662 1.724 -1.036 1.653 1.749 -1.024 -1.6 29.0 -3.9 0.3
O 2.838 1.926 -1.337 2.815 1.940 -1.337 -24.6 -3.7 1.4 0.3
C 1.213 0.568 -0.291 1.222 0.551 -0.283 37.8 -29.7 21.1 0.5
C 2.102 -0.257 0.413 2.115 -0.237 0.393 30.1 56.2 -36.0 1.1
N 1.436 -1.209 1.012 1.453 -1.255 1.016 14.5 -85.6 56.5 2.2
C 0.105 -1.128 0.729 0.105 -1.154 0.751 -12.8 -47.0 35.7 1.0
C -0.944 -1.978 1.157 -0.942 -1.976 1.162 -1.5 24.2 -10.1 0.0
C -2.228 -1.639 0.758 -2.213 -1.653 0.722 -1.7 -22.6 0.0 0.1
C -2.443 -0.573 -0.108 -2.429 -0.547 -0.116 25.1 42.0 -18.1 0.8
C -1.389 0.271 -0.518 -1.383 0.264 -0.521 14.7 -35.5 25.8 0.1
C -0.040 -0.032 -0.051 -0.084 -0.024 -0.073 -84.0 52.9 -52.3 2.6
H -0.182 2.614 -0.764 -0.186 2.634 -0.816 -1.1 5.5 0.0 0.1
H 0.988 3.488 -1.735 0.973 3.513 -1.718 -8.3 1.3 4.5 0.1
H 3.183 -0.165 0.485 3.183 -0.123 0.465 -8.6 0.1 -0.4 0.0
H 1.878 -1.974 1.580 1.882 -1.960 1.584 -18.3 31.8 -22.9 0.1
H -0.757 -2.821 1.778 -0.769 -2.835 1.795 3.2 -10.5 8.0 0.1
H -3.099 -2.255 1.002 -3.051 -2.267 1.019 12.3 2.8 4.0 0.3
H -3.432 -0.349 -0.475 -3.430 -0.334 -0.459 -2.9 -1.7 1.2 0.0
H -1.552 1.081 -1.193 -1.574 1.085 -1.197 -4.7 6.9 -7.1 0.1

Sum of the work: 10.4 kcal/mol. Energy above the relaxed shape: 10.3 kcal/mol